**Conformers, computed (gas phase, atoms numbered as in the SMILES, hydrogens last, ±0.4 kJ/mol)**

CP(C)N(C(=O)Nc1conn1)[C@@]12CCC[C@@H]1CC[C@H]2N:

conformer: shape | ΔE (kJ/mol)
1: C1-P2-N4-C5 -27°; P2-N4-C5-O6 -62°; N4-C5-N7-C8 176°; C5-N7-C8-C9 2°; P2-N4-C13-C14 48°; hydrogen bond N7-H···N21 1.90 Å | 0.00
2: C1-P2-N4-C5 -19°; P2-N4-C5-O6 115°; N4-C5-N7-C8 173°; C5-N7-C8-C9 3°; P2-N4-C13-C14 62°; hydrogen bond N21-H···O6 2.13 Å | 11.78
3: C1-P2-N4-C5 67°; P2-N4-C5-O6 -30°; N4-C5-N7-C8 176°; C5-N7-C8-C9 2°; P2-N4-C13-C14 -88° | 15.58
4: C1-P2-N4-C5 -41°; P2-N4-C5-O6 155°; N4-C5-N7-C8 -179°; C5-N7-C8-C9 -7°; P2-N4-C13-C14 -99° | 19.74
5: C1-P2-N4-C5 -38°; P2-N4-C5-O6 -38°; N4-C5-N7-C8 172°; C5-N7-C8-C9 7°; P2-N4-C13-C14 47° | 29.96

CP(C)N(C(=O)Nc1conn1)[C@@]12CCC[C@H]1CC[C@@H]2N:

1: C1-P2-N4-C5 60°; P2-N4-C5-O6 -15°; N4-C5-N7-C8 176°; C5-N7-C8-C9 5°; P2-N4-C13-C14 -101° | 0.00
2: C1-P2-N4-C5 45°; P2-N4-C5-O6 13°; N4-C5-N7-C8 -175°; C5-N7-C8-C9 -6°; P2-N4-C13-C14 -120° | 7.11
3: C1-P2-N4-C5 84°; P2-N4-C5-O6 91°; N4-C5-N7-C8 173°; C5-N7-C8-C9 2°; P2-N4-C13-C14 61° | 15.92
4: C1-P2-N4-C5 -82°; P2-N4-C5-O6 -91°; N4-C5-N7-C8 -173°; C5-N7-C8-C9 -2°; P2-N4-C13-C14 72° | 16.79